Computed vibrations of CN[C@@H]1NC[C@](B(O)O)(C(N)=O)CN1, C6H15BN4O3 (gas phase, harmonic):

Frequencies (harmonic, cm-1): 51, 69, 88, 107, 118, 161, 177, 193, 216, 260, 307, 331, 335, 369, 397, 417, 436, 502, 526, 559, 568, 589, 595, 618, 681, 719, 753, 779, 809, 819, 844, 910, 938, 985, 999, 1035, 1046, 1065, 1089, 1119, 1124, 1143, 1149, 1165, 1197, 1208, 1231, 1273, 1316, 1348, 1365, 1381, 1388, 1391, 1409, 1446, 1456, 1466, 1481, 1492, 1498, 1507, 1512, 1531, 1624, 1714, 2940, 2986, 3038, 3041, 3088, 3100, 3125, 3148, 3484, 3489, 3540, 3602, 3684, 3740, 3847
Zero-point energy: 6.710 eV
Entropy at 298.15 K (vibrations below 60 cm^-1 counted as 60): 491.4 J/(mol K)
Rotational constants (GHz): 1.201, 0.444, 0.404